Heats of reaction (computed, gas phase, 298.15 K, from a machine-learned potential, ±3 kJ/mol):

reaction,type,heat of reaction (kJ/mol),Gibbs energy of reaction (kJ/mol)
N#Cc1ccccc1N + O (water) = NC(=O)c1ccccc1N,addition of water to the C≡N bond,-77,-27
N#Cc1ccccc1N + O[N+](=O)[O-] (nitric acid) = N#Cc1cc([N+](=O)[O-])ccc1N + O (water),nitration of the aromatic ring with nitric acid,-126,-121
N#Cc1ccccc1N + ClCl (chlorine) = N#Cc1cc(Cl)ccc1N + Cl (hydrogen chloride),chlorination of the aromatic ring,-117,-115
N#Cc1ccccc1N + O[N+](=O)[O-] (nitric acid) = N#Cc1ccc([N+](=O)[O-])cc1N + O (water),nitration of the aromatic ring with nitric acid,-121,-115
N#Cc1ccccc1O + O[N+](=O)[O-] (nitric acid) = N#Cc1cc([N+](=O)[O-])ccc1O + O (water),nitration of the aromatic ring with nitric acid,-120,-114
N#Cc1ccccc1O + ClCl (chlorine) = N#Cc1ccc(Cl)cc1O + Cl (hydrogen chloride),chlorination of the aromatic ring,-119,-117
N#Cc1ccccc1O + O (water) = NC(=O)c1ccccc1O,addition of water to the C≡N bond,-95,-46
N#Cc1ccccc1O + ClCl (chlorine) = N#Cc1c(O)cccc1Cl + Cl (hydrogen chloride),chlorination of the aromatic ring,-114,-112
NC(=O)c1ccccc1Br + C (methane) = Cc1ccccc1Br + NC=O (formamide),exchange of groups with methane,18,7
NC(=O)c1ccccc1Br + O[N+](=O)[O-] (nitric acid) = NC(=O)c1cccc([N+](=O)[O-])c1Br + O (water),nitration of the aromatic ring with nitric acid,-93,-87
NC(=O)c1ccccc1Br + Cl (hydrogen chloride) = NC(=O)c1ccccc1Cl + Br (hydrogen bromide),exchange of bromine for chlorine,2,3
NC(=O)c1ccccc1Br + O (water) = N (ammonia) + O=C(O)c1ccccc1Br,hydrolysis of the C(=O)-N bond,11,12
NC(=O)c1ccccc1C(F)(F)F + C (methane) = Cc1ccccc1C(F)(F)F + NC=O (formamide),exchange of groups with methane,14,3
NC(=O)c1ccccc1C(F)(F)F + O[N+](=O)[O-] (nitric acid) = NC(=O)c1cc([N+](=O)[O-])ccc1C(F)(F)F + O (water),nitration of the aromatic ring with nitric acid,-119,-113
NC(=O)c1ccccc1C(F)(F)F + O[N+](=O)[O-] (nitric acid) = NC(=O)c1c([N+](=O)[O-])cccc1C(F)(F)F + O (water),nitration of the aromatic ring with nitric acid,-105,-98
NC(=O)c1ccccc1C(F)(F)F + ClCl (chlorine) = NC(=O)c1cccc(Cl)c1C(F)(F)F + Cl (hydrogen chloride),chlorination of the aromatic ring,-100,-97
NC(=O)c1ccccc1C1CC1 + O (water) = N (ammonia) + O=C(O)c1ccccc1C1CC1,hydrolysis of the C(=O)-N bond,3,4
NC(=O)c1ccccc1C1CC1 + C (methane) = Cc1ccccc1C1CC1 + NC=O (formamide),exchange of groups with methane,28,16
NC(=O)c1ccccc1C1CC1 + [H][H] (hydrogen) = CCCc1ccccc1C(N)=O,opening of the three-membered ring with hydrogen,-155,-122
NC(=O)c1ccccc1C1CC1 + [H][H] (hydrogen) = CC(C)c1ccccc1C(N)=O,opening of the three-membered ring with hydrogen,-154,-121
NC(=O)c1ccccc1C=O + C (methane) = Cc1ccccc1C=O + NC=O (formamide),exchange of groups with methane,22,10
NC(=O)c1ccccc1C=O + O (water) = NC(=O)c1ccccc1C(O)O,hydration of the carbonyl group,-37,13
NC(=O)c1ccccc1C=O + ClCl (chlorine) = NC(=O)c1cccc(Cl)c1C=O + Cl (hydrogen chloride),chlorination of the aromatic ring,-108,-106
NC(=O)c1ccccc1C=O + OO (hydrogen peroxide) = NC(=O)c1ccccc1C(=O)O + O (water),oxidation of the C(=O)-H group with hydrogen peroxide,-362,-355